## Computed deprotonation enthalpies of COC1CNNC1 (isolated molecules, 298.15 K, ±1.8 kJ/mol)

ion formed	atom	deprotonation enthalpy (kJ/mol)
COC1C[N-]NC1	N	1608.2